Calculated proton affinities of COC(=O)c1cnccc1N (gas phase, 298.15 K, from a machine-learned potential, ±0.5 kcal/mol):

| ion formed | atom | proton affinity (kcal/mol) |
| --- | --- | --- |
| COC(=O)c1c[nH+]ccc1N | N | 233.7 |
| COC(=O)c1cnccc1[NH3+] | N | 207.6 |